Isomers of C7H13NO3, calculated (isolated molecules, 298.15 K, from a machine-learned potential, ±0.2 kcal/mol)

| isomer | enthalpy above the lowest of these (kcal/mol) |
| --- | --- |
| NCCC(=O)C[C@@H](O)[C@@H]1CO1 | 0.0 |
| NCCC(=O)C[C@@H](O)[C@H]1CO1 | 2.2 |